**Proton affinities (computed, gas phase, 298.15 K, ±0.5 kcal/mol)**

CC(=O)C(O)c1ccccc1

| ion formed | atom | proton affinity (kcal/mol) |
| --- | --- | --- |
| CC(=[OH+])C(O)c1ccccc1 | O | 203.4 |
| CC(=O)C([OH2+])c1ccccc1 | O | 198.4 |

CC(=O)C(O)c1ccco1

| ion formed | atom | proton affinity (kcal/mol) |
| --- | --- | --- |
| CC(=[OH+])C(O)c1ccco1 | O | 201.8 |
| CC(=O)C([OH2+])c1ccco1 | O | 193.6 |

CC(=O)C(O)c1ccncc1

| ion formed | atom | proton affinity (kcal/mol) |
| --- | --- | --- |
| CC(=O)C(O)c1cc[nH+]cc1 | N | 223.2 |
| CC(=[OH+])C(O)c1ccncc1 | O | 197.1 |

CC(=O)CC(=O)C(O)c1ccc(C)cc1

| ion formed | atom | proton affinity (kcal/mol) |
| --- | --- | --- |
| CC(=O)CC(=[OH+])C(O)c1ccc(C)cc1 | O | 210.3 |
| CC(=[OH+])CC(=O)C(O)c1ccc(C)cc1 | O | 210.3 |